**Computed conformers of O=C(N[C@H]1OCNC[C@H]1C(F)F)N1CC[C@H]2OCCC[C@H]2C1 (isolated molecules, atoms numbered as in the SMILES, hydrogens last, ±0.004 eV)**

conformer: shape, energy above the lowest (eV)
1: O1-C2-N3-C4 13°; C2-N3-C4-O5 78°; C8-C9-C10-F11 -57°; O1-C2-N13-C14 154°, 0.000
2: O1-C2-N3-C4 15°; C2-N3-C4-O5 81°; C8-C9-C10-F11 -58°; O1-C2-N13-C14 178°, 0.056
3: O1-C2-N3-C4 -11°; C2-N3-C4-O5 -80°; C8-C9-C10-F11 -174°; O1-C2-N13-C14 4°; N3 on C4 axial; C10 on C9 equatorial; C15 on C16 equatorial; C22 on C21 axial, 0.085
4: O1-C2-N3-C4 15°; C2-N3-C4-O5 159°; C8-C9-C10-F11 60°; O1-C2-N13-C14 3°, 0.089
5: O1-C2-N3-C4 7°; C2-N3-C4-O5 164°; C8-C9-C10-F11 -31°; O1-C2-N13-C14 166°, 0.112